Distorted molecules, computed positions (Å) and forces (kJ/mol/Å, ±0.9). Atoms in the order of the SMILES, hydrogens last

CC(=O)NCC(N)=O

Energy above the relaxed shape: 62.5 kJ/mol

| atom | x (Å) | y (Å) | z (Å) | Fx (kJ/mol/Å) | Fy (kJ/mol/Å) | Fz (kJ/mol/Å) |
| --- | --- | --- | --- | --- | --- | --- |
| C1 | 1.356 | -2.094 | -0.431 | -68.7 | -110.4 | -75.7 |
| C2 | 0.736 | -0.737 | -0.603 | -151.7 | 88.4 | 5.0 |
| O3 | 1.299 | 0.237 | -1.133 | -63.9 | -139.8 | 84.8 |
| N4 | -0.594 | -0.665 | -0.163 | 216.0 | 361.8 | -236.0 |
| C5 | -1.345 | 0.651 | -0.269 | -44.8 | -258.5 | -127.5 |
| C6 | -1.004 | 1.551 | 0.858 | -123.0 | 84.7 | -71.3 |
| N7 | 0.176 | 2.128 | 0.867 | 337.8 | -29.6 | -167.2 |
| O8 | -1.888 | 1.892 | 1.587 | -172.3 | 24.3 | 208.7 |
| H9 | 1.648 | -2.448 | -1.430 | -35.8 | 5.6 | 12.5 |
| H10 | 2.301 | -2.009 | 0.049 | 52.1 | 8.8 | 82.8 |
| H11 | 0.686 | -2.890 | 0.034 | 88.7 | 122.6 | -43.2 |
| H12 | -0.992 | -1.384 | 0.323 | -98.0 | -192.5 | 127.8 |
| H13 | -1.129 | 1.122 | -1.254 | 11.8 | -42.5 | 64.7 |
| H14 | -2.457 | 0.385 | -0.263 | 160.3 | 56.2 | 28.6 |
| H15 | 0.514 | 2.724 | 1.604 | -45.9 | -11.7 | -0.6 |
| H16 | 0.841 | 1.841 | 0.116 | -62.6 | 32.4 | 106.7 |

Bond to hydrogen, length, relaxed length, force on H away from its neighbour:
C1–H9 1.099 1.086 -22.7
C1–H10 1.063 1.088 84.4
C1–H11 1.140 1.087 -155.4
N4–H12 0.955 1.003 250.9
C5–H13 1.113 1.089 -73.0
C5–H14 1.143 1.085 -168.8
N7–H15 1.006 1.002 -22.8
N7–H16 1.043 1.009 -125.6

FC(F)Cc1cccc(-c2cccs2)c1

Energy above the relaxed shape: 374.9 kJ/mol

| atom | x (Å) | y (Å) | z (Å) | Fx (kJ/mol/Å) | Fy (kJ/mol/Å) | Fz (kJ/mol/Å) |
| --- | --- | --- | --- | --- | --- | --- |
| F1 | 3.482 | -0.479 | -3.191 | 592.7 | -240.9 | -438.0 |
| C2 | 2.660 | -0.028 | -2.409 | -313.1 | 286.7 | 492.8 |
| F3 | 1.500 | -0.388 | -2.963 | -223.7 | 60.0 | -25.2 |
| C4 | 2.757 | -0.683 | -1.024 | 35.9 | 791.3 | 128.1 |
| C5 | 1.755 | 0.065 | -0.014 | 32.1 | -280.8 | -182.0 |
| C6 | 2.126 | 1.007 | 0.926 | 370.3 | -160.5 | -300.2 |
| C7 | 1.300 | 1.529 | 1.761 | -616.9 | 19.1 | 174.6 |
| C8 | -0.093 | 1.140 | 1.753 | 94.8 | -175.2 | -294.4 |
| C9 | -0.610 | 0.159 | 0.778 | 387.9 | 175.0 | 128.4 |
| C10 | -1.990 | -0.256 | 0.621 | 445.2 | 330.3 | 831.0 |
| C11 | -2.664 | -0.702 | -0.314 | -238.4 | -309.3 | -835.3 |
| C12 | -4.007 | -1.036 | 0.007 | 127.1 | 186.0 | 307.4 |
| C13 | -4.320 | -0.666 | 1.303 | -6.8 | -79.0 | -8.1 |
| S14 | -2.941 | -0.147 | 2.311 | -43.5 | -46.5 | -385.7 |
| C15 | 0.454 | -0.399 | -0.046 | -325.5 | 32.0 | 63.2 |
| H16 | 2.817 | 1.137 | -2.307 | -86.1 | -187.5 | -25.4 |
| H17 | 2.608 | -1.635 | -0.977 | -103.7 | -560.6 | -24.3 |
| H18 | 3.774 | -0.455 | -0.708 | 10.4 | -13.3 | 21.1 |
| H19 | 3.136 | 1.332 | 0.918 | 83.7 | 24.1 | -6.1 |
| H20 | 1.474 | 2.377 | 2.322 | 85.4 | 128.5 | 131.7 |
| H21 | -0.715 | 1.783 | 2.267 | -152.1 | 75.9 | 123.8 |
| H22 | -2.208 | -0.847 | -1.468 | -123.7 | 41.9 | 322.6 |
| H23 | -4.612 | -1.460 | -0.679 | -221.0 | -109.7 | -179.2 |
| H24 | -5.312 | -0.783 | 1.737 | 36.7 | 1.1 | 3.8 |
| H25 | -0.058 | -1.143 | -0.684 | 152.1 | 11.5 | -24.6 |

Bond to hydrogen, length, relaxed length, force on H away from its neighbour:
C2–H16 1.180 1.090 -198.8
C4–H17 0.965 1.089 568.0
C4–H18 1.089 1.089 13.0
C6–H19 1.061 1.082 87.1
C7–H20 1.032 1.081 191.7
C8–H21 1.032 1.081 200.7
C11–H22 1.249 1.080 -348.0
C12–H23 1.008 1.079 300.7
C13–H24 1.089 1.076 -32.0
C15–H25 1.106 1.082 -64.0

N[C@@](O)(COc1ccccc1)C(=O)O

Energy above the relaxed shape: 291.0 kJ/mol

| atom | x (Å) | y (Å) | z (Å) | Fx (kJ/mol/Å) | Fy (kJ/mol/Å) | Fz (kJ/mol/Å) |
| --- | --- | --- | --- | --- | --- | --- |
| N1 | 1.268 | -2.705 | -0.242 | 585.7 | 182.4 | -1499.5 |
| C2 | 0.350 | -2.082 | -1.324 | 71.3 | 135.8 | 472.5 |
| O3 | -0.552 | -2.945 | -1.833 | -8.1 | -169.4 | 140.6 |
| C4 | -0.472 | -1.036 | -0.515 | 57.6 | 184.0 | -310.4 |
| O5 | 0.462 | -0.143 | 0.071 | -192.4 | 173.5 | 81.4 |
| C6 | -0.183 | 0.989 | 0.763 | 157.3 | -341.8 | -190.8 |
| C7 | 0.733 | 1.851 | 1.256 | 347.8 | -56.9 | -33.9 |
| C8 | 0.380 | 2.917 | 1.954 | -292.4 | 421.7 | 168.3 |
| C9 | -1.047 | 3.179 | 2.114 | 18.5 | -69.2 | 58.7 |
| C10 | -1.989 | 2.217 | 1.657 | 479.5 | 90.6 | -26.4 |
| C11 | -1.516 | 1.115 | 0.929 | -130.4 | 54.0 | 38.1 |
| C12 | 1.172 | -1.375 | -2.370 | -465.6 | -151.6 | -588.3 |
| O13 | 0.621 | -1.327 | -3.537 | 200.9 | 20.4 | 386.6 |
| O14 | 2.337 | -0.979 | -2.113 | 119.0 | 200.5 | -378.3 |
| H15 | 1.488 | -3.571 | -0.738 | 19.8 | -11.7 | 110.3 |
| H16 | 0.869 | -2.797 | 0.487 | -651.1 | -173.6 | 1154.3 |
| H17 | -0.632 | -2.669 | -2.708 | -45.9 | 48.4 | -278.2 |
| H18 | -1.174 | -0.500 | -1.313 | 122.4 | -91.3 | 169.0 |
| H19 | -1.038 | -1.536 | 0.213 | -92.8 | -74.0 | 92.4 |
| H20 | 1.815 | 1.687 | 1.109 | -77.0 | -26.2 | -15.7 |
| H21 | 1.055 | 3.745 | 2.323 | -49.9 | -142.1 | -46.6 |
| H22 | -1.405 | 4.059 | 2.704 | 44.0 | -85.6 | -69.0 |
| H23 | -2.962 | 2.372 | 1.825 | -338.4 | 39.4 | 45.5 |
| H24 | -2.225 | 0.439 | 0.508 | -19.6 | -44.0 | -13.6 |
| H25 | 2.425 | -1.215 | -1.261 | 139.6 | -113.2 | 533.2 |

Bond to hydrogen, length, relaxed length, force on H away from its neighbour:
N1–H15 1.022 1.012 -39.4
N1–H16 0.836 1.011 1336.2
O3–H17 0.921 0.968 282.8
C4–H18 1.190 1.093 -226.6
C4–H19 1.049 1.093 149.5
C7–H20 1.104 1.081 -69.5
C8–H21 1.130 1.081 -149.1
C9–H22 1.118 1.081 -117.8
C10–H23 0.999 1.081 343.2
C11–H24 1.066 1.079 46.3
O14–H25 0.888 0.974 555.2

N#C[C@@](N)(S)CCl

Energy above the relaxed shape: 376.3 kJ/mol

| atom | x (Å) | y (Å) | z (Å) | Fx (kJ/mol/Å) | Fy (kJ/mol/Å) | Fz (kJ/mol/Å) |
| --- | --- | --- | --- | --- | --- | --- |
| N1 | -1.658 | -1.667 | 1.138 | -1133.6 | -1537.5 | 702.2 |
| C2 | -1.138 | -0.844 | 0.777 | 1380.5 | 1336.5 | -639.1 |
| C3 | 0.173 | -0.151 | 0.317 | -868.3 | 251.3 | -388.9 |
| N4 | -0.315 | 1.235 | 0.497 | 110.2 | 88.1 | -281.9 |
| S5 | 1.563 | -0.433 | 1.090 | 259.5 | -470.1 | 391.8 |
| C6 | 0.146 | -0.504 | -1.283 | 529.0 | 396.0 | 350.2 |
| Cl7 | -1.110 | 0.110 | -2.150 | -179.9 | 16.0 | -134.5 |
| H8 | -1.160 | 1.392 | -0.083 | 75.0 | 1.8 | 107.6 |
| H9 | -0.373 | 1.461 | 1.448 | -52.8 | 34.3 | 121.5 |
| H10 | 2.314 | 0.527 | 0.811 | 98.6 | 255.5 | -116.8 |
| H11 | 1.184 | -0.022 | -1.512 | -178.1 | 18.1 | -39.8 |
| H12 | 0.547 | -1.428 | -1.288 | -40.0 | -390.0 | -72.2 |

Bond to hydrogen, length, relaxed length, force on H away from its neighbour:
N4–H8 1.037 1.014 -121.0
N4–H9 0.979 1.011 129.0
S5–H10 1.250 1.339 281.4
C6–H11 1.167 1.085 -143.1
C6–H12 1.007 1.084 342.2

CCCC(=O)/C=C/c1ccccc1

Energy above the relaxed shape: 473.6 kJ/mol

| atom | x (Å) | y (Å) | z (Å) | Fx (kJ/mol/Å) | Fy (kJ/mol/Å) | Fz (kJ/mol/Å) |
| --- | --- | --- | --- | --- | --- | --- |
| C1 | -0.763 | -4.815 | 1.665 | 418.9 | -68.7 | -224.3 |
| C2 | 0.217 | -3.537 | 1.682 | 280.0 | -306.8 | -132.7 |
| C3 | -0.258 | -2.305 | 0.885 | -415.2 | -474.6 | -38.7 |
| C4 | 0.543 | -1.086 | 0.826 | 366.0 | -397.1 | 35.5 |
| O5 | 1.734 | -1.258 | 1.252 | -257.3 | 173.7 | -65.8 |
| C6 | 0.059 | -0.069 | -0.026 | -171.1 | 3.3 | 29.3 |
| C7 | 0.827 | 0.976 | -0.128 | -0.5 | 341.2 | -116.9 |
| C8 | 0.272 | 2.286 | -0.776 | 1102.2 | -388.3 | 526.2 |
| C9 | 1.302 | 3.286 | -0.769 | -733.1 | 17.1 | -348.1 |
| C10 | 0.944 | 4.383 | -1.473 | 393.8 | 410.5 | 69.7 |
| C11 | -0.246 | 4.630 | -2.049 | -114.0 | -742.0 | 265.7 |
| C12 | -1.159 | 3.597 | -1.853 | -392.3 | -5.1 | -152.9 |
| C13 | -0.911 | 2.356 | -1.142 | -704.3 | 370.8 | -477.8 |
| H14 | -1.019 | -5.221 | 0.653 | 27.6 | 70.7 | 67.7 |
| H15 | -1.574 | -4.685 | 2.186 | -482.9 | 150.0 | 226.6 |
| H16 | -0.423 | -5.710 | 2.244 | 91.6 | 75.4 | -61.8 |
| H17 | 0.623 | -3.415 | 2.708 | -61.6 | 51.0 | -58.5 |
| H18 | 1.156 | -3.967 | 1.100 | -143.2 | 96.3 | 117.5 |
| H19 | -0.544 | -2.865 | -0.212 | 102.9 | 209.7 | 226.9 |
| H20 | -1.314 | -2.308 | 1.300 | 68.6 | 137.4 | -59.3 |
| H21 | -0.991 | -0.102 | -0.397 | 103.6 | -13.0 | 39.6 |
| H22 | 1.851 | 0.926 | 0.280 | -64.3 | 22.4 | -19.7 |
| H23 | 2.181 | 3.161 | -0.422 | 556.6 | -106.3 | 246.5 |
| H24 | 1.602 | 5.319 | -1.515 | -24.5 | -160.7 | 16.6 |
| H25 | -0.505 | 5.489 | -2.357 | -168.0 | 567.4 | -265.1 |
| H26 | -2.227 | 3.723 | -2.354 | 212.9 | -22.9 | 120.6 |
| H27 | -1.673 | 1.599 | -1.186 | 7.8 | -11.2 | 32.9 |

Bond to hydrogen, length, relaxed length, force on H away from its neighbour:
C1–H14 1.120 1.091 -93.1
C1–H15 0.973 1.090 544.1
C1–H16 1.119 1.089 -64.5
C2–H17 1.110 1.090 -71.0
C2–H18 1.185 1.090 -206.0
C3–H19 1.264 1.095 -313.0
C3–H20 1.135 1.095 -85.9
C6–H21 1.114 1.083 -110.4
C7–H22 1.103 1.087 -68.0
C9–H23 0.953 1.082 616.9
C10–H24 1.145 1.080 -146.1
C11–H25 0.949 1.080 645.8
C12–H26 1.186 1.081 -245.0
C13–H27 1.075 1.081 1.0

COC(=O)[C@H]1CC[C@H]([SiH3])CC1

Energy above the relaxed shape: 216.6 kJ/mol

| atom | x (Å) | y (Å) | z (Å) | Fx (kJ/mol/Å) | Fy (kJ/mol/Å) | Fz (kJ/mol/Å) |
| --- | --- | --- | --- | --- | --- | --- |
| C1 | 3.622 | 2.507 | -0.745 | -188.5 | -35.4 | -677.1 |
| O2 | 2.286 | 1.871 | -0.943 | 113.0 | 690.5 | -160.6 |
| C3 | 2.147 | 0.781 | -0.453 | 45.8 | -935.3 | 490.8 |
| O4 | 3.029 | 0.068 | 0.110 | -81.9 | 208.5 | -120.2 |
| C5 | 0.752 | 0.176 | -0.441 | -49.1 | 281.9 | -274.8 |
| C6 | 0.667 | -1.306 | -0.315 | -95.6 | 27.5 | 229.5 |
| C7 | -0.838 | -1.778 | -0.314 | 70.4 | 139.5 | -41.9 |
| C8 | -1.753 | -1.010 | 0.690 | 364.9 | -184.7 | 259.4 |
| Si9 | -3.501 | -1.564 | 0.705 | 89.7 | -254.0 | -226.3 |
| C10 | -1.518 | 0.450 | 0.579 | -185.0 | 210.3 | -301.9 |
| C11 | -0.112 | 0.969 | 0.508 | 84.0 | -245.8 | 320.0 |
| H12 | 3.944 | 2.621 | 0.183 | 85.9 | 7.7 | 403.2 |
| H13 | 4.207 | 1.805 | -1.366 | 54.3 | 75.9 | 71.3 |
| H14 | 3.501 | 3.486 | -1.305 | 24.0 | -117.9 | 88.4 |
| H15 | 0.374 | 0.562 | -1.426 | -8.7 | -84.4 | 12.3 |
| H16 | 1.132 | -1.505 | 0.698 | -39.3 | -30.0 | -108.5 |
| H17 | 1.249 | -1.756 | -1.086 | 28.5 | -58.8 | -38.6 |
| H18 | -0.840 | -2.829 | -0.185 | -23.2 | -102.3 | 41.6 |
| H19 | -1.228 | -1.602 | -1.309 | -12.8 | 8.4 | -46.0 |
| H20 | -1.210 | -1.327 | 1.762 | -156.8 | 60.0 | -202.7 |
| H21 | -4.078 | -1.329 | -0.654 | -2.9 | 19.0 | 31.1 |
| H22 | -4.200 | -0.946 | 1.701 | -137.8 | 109.3 | 175.8 |
| H23 | -3.531 | -3.108 | 0.829 | -0.7 | 105.9 | 15.2 |
| H24 | -1.999 | 0.804 | -0.416 | 35.4 | -55.4 | 107.0 |
| H25 | -2.081 | 1.009 | 1.306 | -16.7 | 16.4 | 57.3 |
| H26 | -0.029 | 2.024 | 0.399 | -10.5 | 73.2 | -27.5 |
| H27 | 0.258 | 0.687 | 1.548 | 13.5 | 70.1 | -77.0 |

Bond to hydrogen, length, relaxed length, force on H away from its neighbour:
C1–H12 0.989 1.087 407.2
C1–H13 1.105 1.086 -59.6
C1–H14 1.134 1.084 -148.0
C5–H15 1.123 1.094 -36.9
C6–H16 1.132 1.092 -107.9
C6–H17 1.066 1.091 68.3
C7–H18 1.059 1.092 106.6
C7–H19 1.083 1.096 48.2
C8–H20 1.243 1.098 -258.7
Si9–H21 1.495 1.480 -24.2
Si9–H22 1.365 1.478 248.4
Si9–H23 1.549 1.478 -104.3
C10–H24 1.160 1.096 -123.3
C10–H25 1.076 1.091 56.0
C11–H26 1.064 1.090 74.6
C11–H27 1.139 1.094 -83.3